Calculated bond lengths and angles of N#C[C@H]1CO[C@H]2CC[C@H]3CC[C@H](O)[C@]3(Cl)[C@H]12 (gas phase, atoms numbered as in the SMILES, hydrogens last)

{"bond": "N1#C2", "length_angstrom": 1.157}
{"bond": "C2-C3", "length_angstrom": 1.458}
{"bond": "C3-C4", "length_angstrom": 1.554}
{"bond": "C4-O5", "length_angstrom": 1.430}
{"bond": "O5-C6", "length_angstrom": 1.418}
{"bond": "C6-C7", "length_angstrom": 1.515}
{"bond": "C7-C8", "length_angstrom": 1.559}
{"bond": "C8-C9", "length_angstrom": 1.520}
{"bond": "C9-C10", "length_angstrom": 1.525}
{"bond": "C10-C11", "length_angstrom": 1.553}
{"bond": "C11-C12", "length_angstrom": 1.544}
{"bond": "C12-O13", "length_angstrom": 1.428}
{"bond": "C12-C14", "length_angstrom": 1.530}
{"bond": "C14-Cl15", "length_angstrom": 1.817}
{"bond": "C14-C16", "length_angstrom": 1.529}
{"bond": "C16-C3", "length_angstrom": 1.530}
{"bond": "C16-C6", "length_angstrom": 1.521}
{"bond": "C14-C9", "length_angstrom": 1.531}
{"bond": "C3-H17", "length_angstrom": 1.088}
{"bond": "C4-H18", "length_angstrom": 1.090}
{"bond": "C4-H19", "length_angstrom": 1.088}
{"bond": "C6-H20", "length_angstrom": 1.097}
{"bond": "C7-H21", "length_angstrom": 1.089}
{"bond": "C7-H22", "length_angstrom": 1.090}
{"bond": "C8-H23", "length_angstrom": 1.090}
{"bond": "C8-H24", "length_angstrom": 1.090}
{"bond": "C9-H25", "length_angstrom": 1.093}
{"bond": "C10-H26", "length_angstrom": 1.089}
{"bond": "C10-H27", "length_angstrom": 1.088}
{"bond": "C11-H28", "length_angstrom": 1.087}
{"bond": "C11-H29", "length_angstrom": 1.090}
{"bond": "C12-H30", "length_angstrom": 1.091}
{"bond": "O13-H31", "length_angstrom": 0.959}
{"bond": "C16-H32", "length_angstrom": 1.091}

{"angle": "N1-C2-C3", "value_degrees": 179.8}
{"angle": "C2-C3-C4", "value_degrees": 113.2}
{"angle": "C2-C3-C16", "value_degrees": 114.4}
{"angle": "C4-C3-C16", "value_degrees": 100.8}
{"angle": "C3-C4-O5", "value_degrees": 106.9}
{"angle": "C4-O5-C6", "value_degrees": 107.6}
{"angle": "O5-C6-C7", "value_degrees": 112.9}
{"angle": "O5-C6-C16", "value_degrees": 102.9}
{"angle": "C7-C6-C16", "value_degrees": 111.7}
{"angle": "C6-C7-C8", "value_degrees": 110.6}
{"angle": "C7-C8-C9", "value_degrees": 111.2}
{"angle": "C8-C9-C10", "value_degrees": 120.7}
{"angle": "C8-C9-C14", "value_degrees": 113.2}
{"angle": "C10-C9-C14", "value_degrees": 103.5}